Isomers of C9H11NO3, computed (isolated molecules, 298.15 K, ±1 kJ/mol)

| isomer | ΔH relative to the lowest isomer listed (kJ/mol) |
| --- | --- |
| N#CC[C@@H]1CC[C@H](CC(=O)O)C1=O | 2.5 |
| N#CC[C@@H]1CC[C@@H](CC(=O)O)C1=O | 0.0 |